Computed bond lengths and angles of C[C@@H](COc1ccccc1)N=O (isolated molecules, atoms numbered as in the SMILES, hydrogens last)

{"bond": "C1-C2", "length_angstrom": 1.520}
{"bond": "C2-C3", "length_angstrom": 1.509}
{"bond": "C3-O4", "length_angstrom": 1.413}
{"bond": "O4-C5", "length_angstrom": 1.363}
{"bond": "C5:C6", "length_angstrom": 1.395}
{"bond": "C6:C7", "length_angstrom": 1.384}
{"bond": "C7:C8", "length_angstrom": 1.394}
{"bond": "C8:C9", "length_angstrom": 1.386}
{"bond": "C9:C10", "length_angstrom": 1.395}
{"bond": "C2-N11", "length_angstrom": 1.492}
{"bond": "N11=O12", "length_angstrom": 1.205}
{"bond": "C10:C5", "length_angstrom": 1.391}

{"angle": "C1-C2-C3", "value_degrees": 111.3}
{"angle": "C1-C2-N11", "value_degrees": 106.4}
{"angle": "C3-C2-N11", "value_degrees": 107.2}
{"angle": "C2-C3-O4", "value_degrees": 107.2}
{"angle": "C3-O4-C5", "value_degrees": 117.3}
{"angle": "O4-C5-C6", "value_degrees": 115.5}
{"angle": "O4-C5-C10", "value_degrees": 124.2}
{"angle": "C6-C5-C10", "value_degrees": 120.2}
{"angle": "C5-C6-C7", "value_degrees": 119.9}
{"angle": "C6-C7-C8", "value_degrees": 120.5}
{"angle": "C7-C8-C9", "value_degrees": 119.3}
{"angle": "C8-C9-C10", "value_degrees": 120.9}
{"angle": "C9-C10-C5", "value_degrees": 119.2}
{"angle": "C2-N11-O12", "value_degrees": 113.5}